**Isomers of C6H8O3, calculated (isolated molecules, 298.15 K, machine-learned potential, ±1.7 kJ/mol)**

isomer,ΔH relative to the lowest isomer listed (kJ/mol)
CC(=O)[C@@H]1COC(=O)C1,0.0
O=C1C[C@@H]([C@H]2CO2)CO1,115.6
C=C(C(=O)OC)[C@@H]1CO1,178.5